# Heats of reaction, computed (gas phase, 298.15 K, ±0.03 eV)

{"reaction": "CN(C)CC(CC(=O)O)C(=O)O ⇌ CN(C)CCCC(=O)O + O=C=O", "delta_h_ev": -0.209, "delta_g_ev": -0.684}
{"reaction": "CN(C)CC(F)C(=O)O + C ⇌ CCN(C)C + O=C(O)CF", "delta_h_ev": 0.321, "delta_g_ev": 0.188}
{"reaction": "CN(C)CCC(=O)O + ClCl ⇌ CN(C)CC(Cl)C(=O)O + Cl", "delta_h_ev": -1.090, "delta_g_ev": -1.064}
{"reaction": "COC(=O)CC(C(=O)O)S(C)(=O)=O + O ⇌ CO + CS(=O)(=O)C(CC(=O)O)C(=O)O", "delta_h_ev": 0.228, "delta_g_ev": 0.173}
{"reaction": "COC(=O)CC(C)C(=O)O + C ⇌ CCC(C)C(=O)O + COC=O", "delta_h_ev": 0.440, "delta_g_ev": 0.347}
{"reaction": "COC(CC(C)=O)C(=O)O + CO ⇌ COC(CC(C)(O)OC)C(=O)O", "delta_h_ev": -0.466, "delta_g_ev": 0.153}
{"reaction": "COC(CC(F)(F)F)C(=O)O + C ⇌ CC(F)(F)F + COC(C)C(=O)O", "delta_h_ev": -0.057, "delta_g_ev": -0.137}
{"reaction": "COC(CC=O)C(=O)O ⇌ COCCC=O + O=C=O", "delta_h_ev": -0.293, "delta_g_ev": -0.779}